Reaction energies, computed (gas phase, 298.15 K, ±0.6 kcal/mol):

reaction: type | reaction enthalpy (kcal/mol) | Gibbs energy of reaction (kcal/mol)
Nc1c[nH]nn1 + O[N+](=O)[O-] (nitric acid) → Nc1nn[nH]c1[N+](=O)[O-] + O (water): nitration of the aromatic ring with nitric acid | -28.7 | -27.0
Nc1cc(O)ncn1 + ClCl (chlorine) → Nc1cc(O)nc(Cl)n1 + Cl (hydrogen chloride): chlorination of the aromatic ring | -30.3 | -29.8
Nc1ccc(NO)cn1 + O[N+](=O)[O-] (nitric acid) → Nc1ncc(NO)cc1[N+](=O)[O-] + O (water): nitration of the aromatic ring with nitric acid | -31.2 | -29.7
Nc1ccc(NO)nc1 + ClCl (chlorine) → Nc1cnc(NO)cc1Cl + Cl (hydrogen chloride): chlorination of the aromatic ring | -30.4 | -29.7
Nc1ccc(S)c(S)c1 + ClCl (chlorine) → Nc1cc(S)c(S)c(Cl)c1 + Cl (hydrogen chloride): chlorination of the aromatic ring | -27.9 | -27.5
Nc1cccc(F)c1O + ClCl (chlorine) → Nc1cc(Cl)cc(F)c1O + Cl (hydrogen chloride): chlorination of the aromatic ring | -28.5 | -28.1
Nc1cccc(NO)c1 + O[N+](=O)[O-] (nitric acid) → Nc1ccc([N+](=O)[O-])c(NO)c1 + O (water): nitration of the aromatic ring with nitric acid | -33.1 | -31.2
Nc1cccn1C=O + ClCl (chlorine) → Nc1c(Cl)ccn1C=O + Cl (hydrogen chloride): chlorination of the aromatic ring | -28.1 | -27.7